**Oxime formation with NO by substituent (computed, gas phase, 298.15 K, ±3 kJ/mol)**

| substituent | molecule | product | reaction enthalpy (kJ/mol) |
| --- | --- | --- | --- |
| chloro | O=C(CCl)CCc1ccccc1 | ON=C(CCl)CCc1ccccc1 + O | -55 |
| bromo | O=C(CBr)CCc1ccccc1 | ON=C(CBr)CCc1ccccc1 + O | -55 |
| trifluoromethyl | O=C(CCc1ccccc1)CC(F)(F)F | ON=C(CCc1ccccc1)CC(F)(F)F + O | -54 |
| nitro | O=C(CCc1ccccc1)C[N+](=O)[O-] | O=[N+]([O-])CC(CCc1ccccc1)=NO + O | -54 |
| fluoro | O=C(CF)CCc1ccccc1 | ON=C(CF)CCc1ccccc1 + O | -51 |
| methoxy | COCC(=O)CCc1ccccc1 | COCC(CCc1ccccc1)=NO + O | -48 |
| ethynyl | C#CCC(=O)CCc1ccccc1 | C#CCC(CCc1ccccc1)=NO + O | -48 |
| cyano | N#CCC(=O)CCc1ccccc1 | N#CCC(CCc1ccccc1)=NO + O | -48 |
| mercapto | O=C(CS)CCc1ccccc1 | ON=C(CS)CCc1ccccc1 + O | -48 |
| dimethylamino | CN(C)CC(=O)CCc1ccccc1 | CN(C)CC(CCc1ccccc1)=NO + O | -48 |
| vinyl | C=CCC(=O)CCc1ccccc1 | C=CCC(CCc1ccccc1)=NO + O | -48 |
| hydroxymethyl | O=C(CCO)CCc1ccccc1 | OCCC(CCc1ccccc1)=NO + O | -46 |
| H | CC(=O)CCc1ccccc1 | CC(CCc1ccccc1)=NO + O | -46 |
| carboxy | O=C(O)CC(=O)CCc1ccccc1 | O=C(O)CC(CCc1ccccc1)=NO + O | -46 |
| cyclopropyl | O=C(CCc1ccccc1)CC1CC1 | ON=C(CCc1ccccc1)CC1CC1 + O | -46 |
| methoxycarbonyl | COC(=O)CC(=O)CCc1ccccc1 | COC(=O)CC(CCc1ccccc1)=NO + O | -46 |
| benzyl | O=C(CCc1ccccc1)CCc1ccccc1 | ON=C(CCc1ccccc1)CCc1ccccc1 + O | -46 |
| acetoxy | CC(=O)OCC(=O)CCc1ccccc1 | CC(=O)OCC(CCc1ccccc1)=NO + O | -45 |
| isopropyl | CC(C)CC(=O)CCc1ccccc1 | CC(C)CC(CCc1ccccc1)=NO + O | -44 |
| methyl | CCC(=O)CCc1ccccc1 | CCC(CCc1ccccc1)=NO + O | -44 |
| methylthio | CSCC(=O)CCc1ccccc1 | CSCC(CCc1ccccc1)=NO + O | -44 |
| phenyl | O=C(CCc1ccccc1)Cc1ccccc1 | ON=C(CCc1ccccc1)Cc1ccccc1 + O | -43 |
| carbamoyl | NC(=O)CC(=O)CCc1ccccc1 | NC(=O)CC(CCc1ccccc1)=NO + O | -43 |
| ethyl | CCCC(=O)CCc1ccccc1 | CCCC(CCc1ccccc1)=NO + O | -43 |
| amino | NCC(=O)CCc1ccccc1 | NCC(CCc1ccccc1)=NO + O | -43 |
| aminomethyl | NCCC(=O)CCc1ccccc1 | NCCC(CCc1ccccc1)=NO + O | -42 |
| methylsulfonyl | CS(=O)(=O)CC(=O)CCc1ccccc1 | CS(=O)(=O)CC(CCc1ccccc1)=NO + O | -42 |
| tert-butyl | CC(C)(C)CC(=O)CCc1ccccc1 | CC(C)(C)CC(CCc1ccccc1)=NO + O | -41 |
| carboxymethyl | O=C(O)CCC(=O)CCc1ccccc1 | O=C(O)CCC(CCc1ccccc1)=NO + O | -38 |
| acetamido | CC(=O)NCC(=O)CCc1ccccc1 | CC(=O)NCC(CCc1ccccc1)=NO + O | -36 |
| hydroxy | O=C(CO)CCc1ccccc1 | OCC(CCc1ccccc1)=NO + O | -35 |